Enthalpies of homolysis of NC1=CC1c1ccco1 (computed, gas phase, 298.15 K, ±0.5 kcal/mol)

bond	radicals formed	enthalpy of homolysis (kcal/mol)
C-H	NC1=CC1c1[c]cco1 + [H]	119.9
C-H	NC1=CC1c1cc[c]o1 + [H]	119.5
C-H	NC1=CC1c1c[c]co1 + [H]	119.3
C-C	NC1=C[CH]1 + [c]1ccco1	109.2
C-H	NC1=[C]C1c1ccco1 + [H]	108.7
C-N	[NH2] + [C]1=CC1c1ccco1	99.3
N-H	[NH]C1=CC1c1ccco1 + [H]	89.1
C-H	NC1=C[C]1c1ccco1 + [H]	88.0